Computed bonds broken and formed (isolated molecules, 298.15 K, bond dissociation enthalpies in kcal/mol, ±0.5 kcal/mol)

CCC(Cl)Oc1ccccc1 + O → CCC(O)Cl + Oc1ccccc1: ΔH 2.2 kcal/mol
  broken: C-O in CCC(Cl)Oc1ccccc1 67.8, O-H in O 118.6
  formed: C-O in CCC(O)Cl 96.6, O-H in Oc1ccccc1 87.6